A relaxed molecule, computed positions (Å). Atoms in the order of the SMILES, hydrogens last

## C=CO[C@H](/C=C\C=O)C(C)=O

atom x y z
C1 0.370 -2.720 0.682
C2 0.430 -1.578 1.364
O3 0.506 -0.312 0.864
C4 0.594 -0.212 -0.539
C5 0.966 1.171 -0.973
C6 0.971 2.328 -0.296
C7 0.607 2.576 1.114
O8 0.651 3.698 1.575
C9 -0.736 -0.553 -1.243
C10 -1.998 -0.223 -0.502
O11 -0.707 -1.012 -2.359
H12 0.370 -2.786 -0.394
H13 0.318 -3.640 1.244
H14 0.421 -1.548 2.444
H15 1.345 -0.910 -0.922
H16 1.235 1.204 -2.023
H17 1.266 3.226 -0.824
H18 0.288 1.725 1.723
H19 -1.964 0.805 -0.141
H20 -2.847 -0.365 -1.162
H21 -2.088 -0.873 0.368